One bond to hydrogen stretched or pressed, calculated positions (Å) and forces (eV/Å, ±0.009). Atoms in the order of the SMILES, hydrogens last

molecule	bond	relaxed length (Å)	length (Å)	force on H, away from its neighbour (eV/Å)	energy above the relaxed shape (eV)
O=C(O)/C=C(\O)CS	S8–H14	1.34	1.23	3.77	0.18
OB(O)[C@H]1CCC=C1C1CC1	C9–H20	1.08	1.41	-4.53	1.00
N=C(Cl)CO	N1–H6	1.01	1.31	-5.22	1.09
C[C@H](Oc1ccccc1)C(=O)O	C1–H14	1.09	1.00	3.74	0.15
CC#Cc1cccc(-c2ccc([N+](=O)[O-])cc2)c1	C10–H25	1.07	0.95	6.72	0.38
O=C(CO)O/N=C/[C@H]1CO1	C9–H17	1.08	1.41	-4.61	1.02

O=C(O)/C=C(\O)CS

atom	x (Å)	y (Å)	z (Å)	Fx (eV/Å)	Fy (eV/Å)	Fz (eV/Å)
O1	-1.35	1.89	-0.74	0.01	0.01	-0.01
C2	-1.72	0.86	-0.20	-0.01	-0.01	0.01
O3	-3.00	0.70	0.17	-0.02	0.01	-0.01
C4	-0.87	-0.26	0.11	0.01	0.00	0.00
C5	0.45	-0.21	-0.19	-0.03	0.01	0.01
O6	1.02	0.83	-0.79	-0.01	0.01	0.00
C7	1.41	-1.31	0.12	0.00	-0.04	0.03
S8	2.56	-0.84	1.44	-1.49	-2.93	1.81
H9	-3.46	1.51	-0.08	0.01	-0.01	0.00
H10	-1.29	-1.13	0.60	0.00	0.00	0.00
H11	0.32	1.50	-0.93	0.02	-0.02	0.00
H12	1.96	-1.57	-0.78	0.01	0.01	0.00
H13	0.87	-2.18	0.48	0.00	0.01	-0.01
H14	3.05	0.12	0.84	1.50	2.94	-1.83

OB(O)[C@H]1CCC=C1C1CC1

atom	x (Å)	y (Å)	z (Å)	Fx (eV/Å)	Fy (eV/Å)	Fz (eV/Å)
O1	-1.38	-1.78	-2.64	0.03	0.03	-0.02
B2	-1.24	-1.22	-1.40	0.00	-0.04	0.02
O3	-2.03	-1.74	-0.43	0.00	0.04	0.02
C4	-0.27	0.01	-1.12	0.01	0.05	-0.02
C5	-1.03	1.35	-1.29	0.00	-0.01	-0.01
C6	-1.54	1.70	0.12	0.03	0.02	-0.02
C7	-0.57	0.97	1.01	0.00	0.00	0.10
C8	0.15	0.06	0.33	0.00	-0.37	-0.14
C9	1.19	-0.85	0.86	-0.44	-3.65	-0.81
C10	1.89	-0.56	2.15	-0.08	-0.18	-0.02
C11	2.63	-0.40	0.85	-0.05	-0.22	-0.10
H12	-0.80	-1.39	-3.29	-0.02	-0.02	0.02
H13	-1.86	-1.31	0.42	0.00	-0.04	-0.02
H14	0.61	-0.04	-1.78	0.00	-0.01	0.00
H15	-0.33	2.11	-1.62	0.00	0.01	0.00
H16	-1.84	1.30	-2.03	0.01	0.00	0.01
H17	-2.56	1.34	0.28	0.00	-0.01	0.01
H18	-1.55	2.78	0.30	0.00	0.00	0.00
H19	-0.50	1.13	2.08	-0.01	-0.01	-0.02
H20	0.99	-2.21	0.54	0.57	4.38	0.99
H21	2.15	-1.40	2.78	0.03	0.01	0.01
H22	1.62	0.33	2.68	-0.04	0.00	0.00
H23	3.39	-1.12	0.60	0.01	0.02	0.02
H24	2.82	0.61	0.52	-0.03	0.01	-0.04

N=C(Cl)CO

atom	x (Å)	y (Å)	z (Å)	Fx (eV/Å)	Fy (eV/Å)	Fz (eV/Å)
N1	-1.09	-0.80	-0.63	-1.61	-4.38	-1.06
C2	0.00	-0.66	-0.03	0.11	-0.66	0.03
Cl3	1.02	-1.98	0.49	0.04	0.05	0.03
C4	0.55	0.69	0.33	-0.03	0.06	-0.01
O5	-0.30	1.72	-0.10	-0.06	0.00	-0.04
H6	-1.42	-2.05	-0.86	1.55	4.88	1.04
H7	1.54	0.79	-0.12	-0.02	-0.01	0.00
H8	0.67	0.73	1.41	-0.01	-0.01	-0.01
H9	-1.05	1.29	-0.53	0.03	0.07	0.02

C[C@H](Oc1ccccc1)C(=O)O

atom	x (Å)	y (Å)	z (Å)	Fx (eV/Å)	Fy (eV/Å)	Fz (eV/Å)
C1	-1.92	-2.08	1.33	3.20	-0.60	-1.32
C2	-1.36	-0.82	0.71	0.03	-0.04	-0.03
O3	-0.09	-1.14	0.20	0.03	0.04	-0.03
C4	0.55	-0.20	-0.55	0.01	-0.02	0.00
C5	0.03	1.06	-0.85	0.01	-0.01	0.00
C6	0.79	1.94	-1.63	-0.03	0.02	0.01
C7	2.04	1.58	-2.10	0.02	0.03	-0.03
C8	2.55	0.32	-1.79	-0.02	-0.03	0.02
C9	1.81	-0.57	-1.02	-0.02	0.02	0.01
C10	-1.32	0.28	1.76	0.02	-0.01	0.01
O11	-2.22	1.05	1.95	-0.01	-0.01	0.00
O12	-0.20	0.24	2.50	-0.01	0.03	0.01
H13	-1.26	-2.43	2.12	0.06	-0.02	-0.03
H14	-2.83	-1.91	1.71	-3.40	0.65	1.41
H15	-1.99	-2.86	0.56	0.07	-0.01	-0.03
H16	-2.02	-0.46	-0.08	0.01	0.00	0.01
H17	-0.94	1.37	-0.50	0.00	0.00	0.00
H18	0.38	2.91	-1.86	0.01	-0.01	0.00
H19	2.62	2.27	-2.70	0.00	-0.01	0.00
H20	3.53	0.02	-2.15	0.01	0.00	-0.01
H21	2.19	-1.55	-0.77	0.00	0.00	0.00
H22	-0.28	0.95	3.15	0.00	-0.02	-0.01

CC#Cc1cccc(-c2ccc([N+](=O)[O-])cc2)c1

atom	x (Å)	y (Å)	z (Å)	Fx (eV/Å)	Fy (eV/Å)	Fz (eV/Å)
C1	4.12	-1.62	-3.95	0.00	-0.02	-0.03
C2	3.44	-0.90	-2.88	-0.01	0.01	0.01
C3	2.87	-0.30	-1.99	-0.01	0.00	0.00
C4	2.20	0.41	-0.95	-0.01	0.02	0.02
C5	2.81	1.50	-0.32	0.01	-0.01	-0.01
C6	2.15	2.18	0.69	0.02	0.01	-0.01
C7	0.88	1.78	1.09	0.00	-0.03	0.00
C8	0.25	0.69	0.48	0.01	0.02	0.01
C9	-1.10	0.26	0.90	-0.11	-0.05	-0.06
C10	-1.46	0.29	2.25	-4.32	-1.89	-4.47
C11	-2.73	-0.11	2.65	-0.05	-0.02	-0.07
C12	-3.63	-0.54	1.69	-0.02	-0.01	0.01
N13	-4.97	-0.96	2.11	0.00	0.00	-0.01
O14	-5.74	-1.34	1.23	0.00	0.00	0.01
O15	-5.23	-0.92	3.30	0.00	0.00	0.00
C16	-3.30	-0.58	0.34	0.00	0.00	0.00
C17	-2.03	-0.17	-0.04	0.01	0.00	-0.01
C18	0.92	0.01	-0.54	0.02	0.00	-0.02
H19	5.02	-2.10	-3.57	0.01	0.00	0.00
H20	4.40	-0.94	-4.75	0.00	0.00	0.01
H21	3.47	-2.39	-4.36	0.00	0.01	0.01
H22	3.79	1.81	-0.64	-0.01	0.00	0.01
H23	2.62	3.03	1.17	-0.01	-0.01	0.00
H24	0.36	2.33	1.87	-0.02	0.01	0.02
H25	-0.83	0.57	2.90	4.46	1.97	4.62
H26	-3.03	-0.10	3.69	0.02	0.00	-0.01
H27	-4.03	-0.91	-0.38	0.01	0.01	0.01
H28	-1.77	-0.18	-1.09	0.00	0.00	-0.01
H29	0.47	-0.84	-1.01	0.00	-0.01	0.00

O=C(CO)O/N=C/[C@H]1CO1

atom	x (Å)	y (Å)	z (Å)	Fx (eV/Å)	Fy (eV/Å)	Fz (eV/Å)
O1	-1.47	-2.62	-1.80	-0.01	-0.01	-0.02
C2	-1.09	-1.92	-0.91	0.00	0.02	0.02
C3	-1.23	-2.29	0.55	0.03	-0.01	-0.01
O4	-1.85	-3.54	0.66	-0.02	-0.03	-0.02
O5	-0.52	-0.73	-1.23	0.00	0.01	0.01
N6	-0.11	0.00	-0.09	0.02	0.04	-0.01
C7	0.40	1.11	-0.46	-0.05	-0.06	-0.02
C8	0.92	2.02	0.57	0.09	-0.12	-0.20
C9	2.02	2.93	0.24	1.11	-0.02	-3.76
O10	0.68	3.41	0.30	0.42	0.01	-0.07
H11	-1.82	-1.52	1.05	-0.01	0.01	0.01
H12	-0.25	-2.29	1.01	0.00	0.00	-0.01
H13	-2.02	-3.84	-0.24	0.00	0.01	0.03
H14	0.45	1.40	-1.51	0.02	0.01	0.02
H15	0.77	1.71	1.59	0.01	-0.02	0.03
H16	2.67	3.26	1.04	0.16	0.07	-0.25
H17	2.58	2.89	-1.05	-1.78	0.09	4.25